**Calculated geometry and vibrations (gas phase, Å, at the energy minimum)**

**C[C@@H]1C[C@@H](C(N)=O)C[C@@H](C[C@H](O)CN)[C@@H]1/C=C\NN, C13H26N4O2**

45
C[C@@H]1C[C@@H](C(N)=O)C[C@@H](C[C@H](O)CN)[C@@H]1/C=C\NN C13H26N4O2
C 1.3540 2.6542 0.8150
C 1.8167 1.2339 0.5000
C 2.2818 1.0953 -0.9508
C 1.1168 1.2005 -1.9284
C 1.4706 1.0909 -3.4039
N 2.7628 0.8002 -3.7129
O 0.6239 1.2307 -4.2674
C 0.0606 0.1419 -1.6054
C -0.4345 0.2194 -0.1630
C -1.4251 -0.9067 0.1300
C -2.7114 -0.8214 -0.6648
O -3.3217 0.4268 -0.3892
C -3.6709 -1.9440 -0.3087
N -4.9310 -1.7234 -1.0206
C 0.7456 0.1671 0.8191
C 0.2915 0.2663 2.2474
C 0.9275 -0.2798 3.2918
N 2.1292 -0.9920 3.2340
N 2.2472 -2.1155 4.0983
H 2.1354 3.3698 0.5569
H 1.1380 2.7607 1.8766
H 0.4559 2.9300 0.2638
H 2.6743 1.0251 1.1465
H 3.0346 1.8613 -1.1580
H 2.7608 0.1168 -1.0693
H 0.6489 2.1835 -1.8319
H 3.4809 0.7660 -3.0176
H 3.0145 0.7701 -4.6836
H -0.7652 0.2566 -2.3051
H 0.4965 -0.8509 -1.7772
H -0.9616 1.1678 -0.0238
H -0.9435 -1.8694 -0.0754
H -1.6862 -0.8966 1.1905
H -2.4935 -0.8920 -1.7395
H -4.2418 0.3210 -0.6626
H -3.2031 -2.9104 -0.5239
H -3.8760 -1.8957 0.7615
H -5.6751 -2.2807 -0.6273
H -4.8421 -1.9905 -1.9923
H 1.2278 -0.8121 0.6712
H -0.5835 0.8684 2.4582
H 0.5573 -0.1414 4.3000
H 2.3769 -1.2763 2.2990
H 1.3381 -2.5366 4.2554
H 2.5978 -1.7889 4.9876

Vibrational wavenumbers, cm⁻¹: 23, 26, 28, 43, 54, 72, 90, 122, 142, 150, 154, 165, 187, 197, 215, 231, 248, 263, 270, 306, 316, 332, 367, 393, 403, 415, 476, 491, 507, 514, 547, 551, 574, 584, 606, 648, 671, 726, 739, 763, 820, 838, 854, 873, 899, 914, 931, 937, 955, 960, 987, 996, 1004, 1036, 1058, 1072, 1081, 1090, 1095, 1105, 1115, 1138, 1153, 1166, 1176, 1184, 1202, 1222, 1234, 1272, 1280, 1288, 1295, 1306, 1312, 1319, 1324, 1330, 1339, 1351, 1359, 1370, 1379, 1390, 1396, 1400, 1406, 1415, 1420, 1430, 1468, 1480, 1488, 1490, 1501, 1503, 1507, 1516, 1624, 1659, 1684, 1702, 1752, 2944, 2970, 2991, 2997, 3004, 3013, 3024, 3038, 3043, 3046, 3059, 3072, 3084, 3109, 3111, 3124, 3161, 3182, 3464, 3513, 3567, 3576, 3603, 3613, 3739, 3756
Zero-point energy: 252.0 kcal/mol
Entropy at 298.15 K (vibrations below 60 cm^-1 counted as 60): 635.4 J/(mol K)
Rotational constants (GHz): 0.293, 0.281, 0.164

**C[C@@H]1C[C@@H](C(N)=O)C[C@H](C[C@@H](O)CN)[C@H]1/C=C\NN, C13H26N4O2**

45
C[C@@H]1C[C@@H](C(N)=O)C[C@H](C[C@@H](O)CN)[C@H]1/C=C\NN C13H26N4O2
C 2.6211 0.2086 1.7239
C 1.1490 -0.0693 1.4506
C 0.7198 -1.3166 2.2244
C -0.7298 -1.7379 1.9667
C -1.7792 -0.8013 2.5587
N -1.5760 -0.4181 3.8442
O -2.7635 -0.4250 1.9397
C -0.9454 -1.8788 0.4690
C -0.6303 -0.5701 -0.2552
C -1.0928 -0.6270 -1.7120
C -2.5353 -0.1458 -1.8913
O -3.4568 -0.7991 -1.0318
C -2.6906 1.3656 -1.7457
N -1.9126 2.0764 -2.7600
C 0.8502 -0.2031 -0.0589
C 1.1709 1.0704 -0.7877
C 2.2625 1.3096 -1.5230
N 3.3008 0.4076 -1.7798
N 4.6052 0.9564 -1.9150
H 2.9620 1.0956 1.1930
H 3.2343 -0.6391 1.4069
H 2.7974 0.3595 2.7896
H 0.5611 0.7833 1.8134
H 1.3596 -2.1494 1.9157
H 0.9198 -1.1644 3.2884
H -0.9008 -2.7029 2.4560
H -2.3022 0.1048 4.2984
H -0.8302 -0.7965 4.3938
H -1.9623 -2.1964 0.2546
H -0.2775 -2.6583 0.0890
H -1.1900 0.2289 0.2415
H -1.0153 -1.6538 -2.0784
H -0.4600 -0.0018 -2.3427
H -2.8567 -0.4135 -2.9016
H -3.2551 -0.5716 -0.1136
H -3.7632 1.5800 -1.7761
H -2.3309 1.6759 -0.7618
H -2.3002 1.8985 -3.6781
H -1.9776 3.0743 -2.6134
H 1.4600 -1.0268 -0.4552
H 0.4177 1.8490 -0.7611
H 2.3744 2.2520 -2.0445
H 3.3412 -0.3520 -1.1207
H 4.7030 1.7814 -1.3328
H 4.7243 1.2410 -2.8771

Vibrational wavenumbers, cm⁻¹: 22, 31, 43, 55, 68, 71, 85, 106, 134, 138, 175, 197, 217, 222, 231, 241, 277, 290, 314, 319, 326, 351, 369, 394, 403, 421, 439, 468, 486, 497, 547, 567, 577, 604, 615, 654, 667, 719, 743, 749, 811, 826, 850, 877, 886, 888, 913, 936, 938, 952, 976, 1004, 1027, 1033, 1049, 1064, 1084, 1093, 1099, 1108, 1111, 1146, 1153, 1173, 1180, 1184, 1188, 1207, 1230, 1260, 1262, 1286, 1289, 1302, 1304, 1317, 1322, 1333, 1342, 1348, 1364, 1372, 1383, 1386, 1391, 1406, 1417, 1419, 1430, 1434, 1444, 1487, 1489, 1493, 1501, 1508, 1509, 1520, 1626, 1659, 1684, 1711, 1735, 2977, 2996, 3009, 3010, 3018, 3021, 3023, 3027, 3035, 3041, 3054, 3065, 3090, 3096, 3120, 3128, 3159, 3181, 3459, 3500, 3568, 3586, 3595, 3610, 3706, 3751
Zero-point energy: 252.1 kcal/mol
Entropy at 298.15 K (vibrations below 60 cm^-1 counted as 60): 627.2 J/(mol K)
Rotational constants (GHz): 0.406, 0.296, 0.196